Calculated electron affinities of radicals (isolated molecules, 298.15 K, ±0.4 kcal/mol)

| radical | anion | electron affinity (kcal/mol) |
| --- | --- | --- |
| C=C[C](C#N)C=O | C=C[C-](C#N)C=O | 66.0 |